# Bond strengths, calculated (isolated molecules, 298.15 K, some bonds left out, from a machine-learned potential, ±2 kJ/mol)

## C=C(C)C(O)=CC(=O)CC(=O)O

bond: radicals formed | bond dissociation enthalpy (kJ/mol)
- C-H: C=C(C)C(O)=[C]C(=O)CC(=O)O + hydrogen atom, [H] | 487.0
- C-H: [CH]=C(C)C(O)=CC(=O)CC(=O)O + hydrogen atom, [H] | 475.1
- C-O: C=C(C)[C]=CC(=O)CC(=O)O + hydroxyl radical, [OH] | 466.2
- C-C: [CH]=C(O)C(=C)C + O=[C]CC(=O)O | 462.1
- O-H: C=C(C)C(O)=CC(=O)CC([O])=O + hydrogen atom, [H] | 460.8
- C-O: C=C(C)C(O)=CC(=O)C[C]=O + hydroxyl radical, [OH] | 457.0
- C-C: C=[C]C(O)=CC(=O)CC(=O)O + methyl radical, [CH3] | 408.8
- O-H: C=C(C)C([O])=CC(=O)CC(=O)O + hydrogen atom, [H] | 399.7
- C-H: [CH2]C(=C)C(O)=CC(=O)CC(=O)O + hydrogen atom, [H] | 378.4
- C-H: C=C(C)C(O)=CC(=O)[CH]C(=O)O + hydrogen atom, [H] | 376.1
- C-C: [CH2]C(=O)C=C(O)C(=C)C + O=[C]O | 353.9
- C-C: C=C(C)C(O)=C[C]=O + [CH2]C(=O)O | 345.0

## C=C(C)C(O)=CC(=O)CNC(C)=O

- C-H: C=C(C)C(O)=[C]C(=O)CNC(C)=O + hydrogen atom, [H] | 486.4
- C-O: C=C(C)[C]=CC(=O)CNC(C)=O + hydroxyl radical, [OH] | 477.1
- C-H: [CH]=C(C)C(O)=CC(=O)CNC(C)=O + hydrogen atom, [H] | 473.0
- C-C: [CH]=C(O)C(=C)C + CC(=O)NC[C]=O | 468.2
- N-H: C=C(C)C(O)=CC(=O)C[N]C(C)=O + hydrogen atom, [H] | 459.3
- C-C: C=[C]C(O)=CC(=O)CNC(C)=O + methyl radical, [CH3] | 413.9
- C-H: [CH2]C(=O)NCC(=O)C=C(O)C(=C)C + hydrogen atom, [H] | 411.8
- O-H: C=C(C)C([O])=CC(=O)CNC(C)=O + hydrogen atom, [H] | 408.9
- C-N: C=C(C)C(O)=CC(=O)C[NH] + acetyl radical, C[C]=O | 407.2
- C-N: [CH2]C(=O)C=C(O)C(=C)C + CC([NH])=O | 379.7
- C-H: [CH2]C(=C)C(O)=CC(=O)CNC(C)=O + hydrogen atom, [H] | 378.2
- C-C: C=C(C)C(O)=CC(=O)CN[C]=O + methyl radical, [CH3] | 372.8
- C-C: C=C(C)C(O)=C[C]=O + [CH2]NC(C)=O | 348.0
- C-H: C=C(C)C(O)=CC(=O)[CH]NC(C)=O + hydrogen atom, [H] | 334.6

## C=C(C)C(O)=CC(=O)C[N+](=O)[O-]

- C-H: C=C(C)C(O)=[C]C(=O)C[N+](=O)[O-] + hydrogen atom, [H] | 487.5
- C-H: [CH]=C(C)C(O)=CC(=O)C[N+](=O)[O-] + hydrogen atom, [H] | 474.9
- C-O: C=C(C)[C]=CC(=O)C[N+](=O)[O-] + hydroxyl radical, [OH] | 471.6
- C-C: [CH]=C(O)C(=C)C + O=[C]C[N+](=O)[O-] | 467.3
- C-C: C=[C]C(O)=CC(=O)C[N+](=O)[O-] + methyl radical, [CH3] | 408.3
- O-H: C=C(C)C([O])=CC(=O)C[N+](=O)[O-] + hydrogen atom, [H] | 407.1
- C-H: C=C(C)C(O)=CC(=O)[CH][N+](=O)[O-] + hydrogen atom, [H] | 402.5
- C-H: [CH2]C(=C)C(O)=CC(=O)C[N+](=O)[O-] + hydrogen atom, [H] | 378.5
- C-C: C=C(C)C(O)=C[C]=O + [CH2][N+](=O)[O-] | 355.8
- C-N: [CH2]C(=O)C=C(O)C(=C)C + O=[N+][O-] | 215.4

## C=C(C)C(O)=CC(C)=O

- C-H: C=C(C)C(O)=[C]C(C)=O + hydrogen atom, [H] | 483.2
- C-H: [CH]=C(C)C(O)=CC(C)=O + hydrogen atom, [H] | 472.2
- C-O: C=C(C)[C]=CC(C)=O + hydroxyl radical, [OH] | 468.7
- C-C: [CH]=C(O)C(=C)C + acetyl radical, C[C]=O | 455.9
- C-C: C=[C]C(O)=CC(C)=O + methyl radical, [CH3] | 406.8
- C-H: [CH2]C(=O)C=C(O)C(=C)C + hydrogen atom, [H] | 401.3
- O-H: C=C(C)C([O])=CC(C)=O + hydrogen atom, [H] | 401.2
- C-H: [CH2]C(=C)C(O)=CC(C)=O + hydrogen atom, [H] | 377.5
- C-C: C=C(C)C(O)=C[C]=O + methyl radical, [CH3] | 372.1